Calculated bond strengths (isolated molecules, 298.15 K, some bonds left out, ±0.02 eV):

O=NC(CCCl)C(=O)O:

bond: radicals formed; bond dissociation enthalpy (eV)
- C-N: [N]=O + O=C(O)[CH]CCCl; 1.299
- C-C: O=N[CH]C(=O)O + [CH2]CCl; 2.480
- C-Cl: [CH2]CC(N=O)C(=O)O + [Cl] (chlorine atom); 3.675
- C-C: O=N[CH]CCCl + O=[C]O; 2.530
- C-O: O=[C]C(CCCl)N=O + [OH] (hydroxyl radical); 4.768
- C-H: O=N[C](CCCl)C(=O)O + [H] (hydrogen atom); 2.818
- C-H: O=NC([CH]CCl)C(=O)O + [H] (hydrogen atom); 4.371
- C-H: O=NC(C[CH]Cl)C(=O)O + [H] (hydrogen atom); 4.223
- O-H: [O]C(=O)C(CCCl)N=O + [H] (hydrogen atom); 4.835

O=C1CC(O)CN1C1CC1:

- C-O: O=C1C[CH]CN1C1CC1 + [OH] (hydroxyl radical); 4.077
- C-N: O=C1CC(O)C[N]1 + [CH]1CC1; 4.478
- C-H: O=C1[CH]C(O)CN1C1CC1 + [H] (hydrogen atom); 4.240
- C-H: O=C1C[C](O)CN1C1CC1 + [H] (hydrogen atom); 4.135
- O-H: [O]C1CC(=O)N(C2CC2)C1 + [H] (hydrogen atom); 4.595
- C-H: O=C1CC(O)[CH]N1C1CC1 + [H] (hydrogen atom); 4.021
- C-H: O=C1CC(O)CN1[C]1CC1 + [H] (hydrogen atom); 4.398
- C-H: O=C1CC(O)CN1C1[CH]C1 + [H] (hydrogen atom); 4.754

CCCNC(=O)CF:

- C-C: [CH3] (methyl radical) + [CH2]CNC(=O)CF; 3.920
- C-C: [CH2]C (ethyl radical) + [CH2]NC(=O)CF; 3.601
- C-N: [CH2]CC + [NH]C(=O)CF; 4.363
- C-N: CCC[NH] + O=[C]CF; 4.355
- C-C: CCCN[C]=O + [CH2]F; 3.870
- C-F: [CH2]C(=O)NCCC + [F] (fluorine atom); 4.722
- C-H: [CH2]CCNC(=O)CF + [H] (hydrogen atom); 4.404
- C-H: C[CH]CNC(=O)CF + [H] (hydrogen atom); 4.307
- C-H: CC[CH]NC(=O)CF + [H] (hydrogen atom); 4.055
- N-H: CCC[N]C(=O)CF + [H] (hydrogen atom); 4.820
- C-H: CCCNC(=O)[CH]F + [H] (hydrogen atom); 4.145

Oc1cc(C2CC2)ccn1:

- C-O: [OH] (hydroxyl radical) + [c]1cc(C2CC2)ccn1; 4.991
- C-C: Oc1c[c]ccn1 + [CH]1CC1; 4.925
- O-H: [O]c1cc(C2CC2)ccn1 + [H] (hydrogen atom); 4.208
- C-H: Oc1[c]c(C2CC2)ccn1 + [H] (hydrogen atom); 4.962
- C-H: Oc1cc([C]2CC2)ccn1 + [H] (hydrogen atom); 4.303
- C-H: Oc1cc(C2[CH]C2)ccn1 + [H] (hydrogen atom); 4.705
- C-H: Oc1cc(C2CC2)[c]cn1 + [H] (hydrogen atom); 4.951
- C-H: Oc1cc(C2CC2)c[c]n1 + [H] (hydrogen atom); 4.707

CSCNC(=O)OCCl:

- C-S: [CH3] (methyl radical) + O=C(NC[S])OCCl; 3.291
- C-S: C[S] + [CH2]NC(=O)OCCl; 3.029
- C-N: [CH2]SC + [NH]C(=O)OCCl; 3.952
- C-N: CSC[NH] + O=[C]OCCl; 4.502
- C-O: CSCN[C]=O + [O]CCl; 4.203
- C-O: CSCNC([O])=O + [CH2]Cl; 3.798
- C-Cl: [CH2]OC(=O)NCSC + [Cl] (chlorine atom); 3.614
- C-H: [CH2]SCNC(=O)OCCl + [H] (hydrogen atom); 4.120
- C-H: CS[CH]NC(=O)OCCl + [H] (hydrogen atom); 4.086
- N-H: CSC[N]C(=O)OCCl + [H] (hydrogen atom); 4.704
- C-H: CSCNC(=O)O[CH]Cl + [H] (hydrogen atom); 4.301

CCc1ccc2c(C(F)(F)F)c[nH]c2c1:

- C-C: [CH3] (methyl radical) + [CH2]c1ccc2c(C(F)(F)F)c[nH]c2c1; 3.339
- C-C: [CH2]C (ethyl radical) + FC(F)(F)c1c[nH]c2c[c]ccc12; 4.446
- C-C: CCc1ccc2[c]c[nH]c2c1 + F[C](F)F; 5.171
- C-F: CCc1ccc2c([C](F)F)c[nH]c2c1 + [F] (fluorine atom); 5.249
- C-H: [CH2]Cc1ccc2c(C(F)(F)F)c[nH]c2c1 + [H] (hydrogen atom); 4.407
- C-H: C[CH]c1ccc2c(C(F)(F)F)c[nH]c2c1 + [H] (hydrogen atom); 3.760
- C-H: CCc1[c]cc2c(C(F)(F)F)c[nH]c2c1 + [H] (hydrogen atom); 4.904
- C-H: CCc1c[c]c2c(C(F)(F)F)c[nH]c2c1 + [H] (hydrogen atom); 4.940
- C-H: CCc1ccc2c(C(F)(F)F)[c][nH]c2c1 + [H] (hydrogen atom); 5.234
- N-H: CCc1ccc2c(c1)[N]C=C2C(F)(F)F + [H] (hydrogen atom); 4.097
- C-H: CCc1[c]c2[nH]cc(C(F)(F)F)c2cc1 + [H] (hydrogen atom); 4.932